Geometry (calculated, gas phase, Å, at the energy minimum):

28
C9H12NO5P
H 0.1421 -0.3797 -2.0858
C -0.6815 -1.0926 -0.2407
H -1.2289 -1.9578 1.6444
N 2.8104 -3.4573 0.0428
C 1.1339 1.5835 1.0624
H -1.8992 0.3881 -1.2076
H 2.1904 -1.7960 -1.9291
H -1.8722 4.6636 0.1156
H 0.8264 -3.3661 1.7989
C 1.5941 -2.6408 -0.0597
O -2.0217 0.5877 0.8616
H -0.8960 4.0658 -1.2454
C 1.4294 -1.8232 -1.1655
H -2.6409 4.3464 -1.4521
H 2.0409 1.9430 0.5863
C -1.8706 4.0158 -0.7631
O 3.6379 -3.3566 -0.8511
C 0.6539 -2.7128 0.9585
O 0.0407 1.9264 0.2107
C 0.2804 -1.0460 -1.2457
P -1.4277 2.0845 0.9074
C -0.4875 -1.9316 0.8579
H -2.8093 -0.8481 -0.3269
O 2.9219 -4.1869 1.0168
O -2.1775 2.6697 -0.4046
H 1.0295 2.0515 2.0425
C -1.9117 -0.2321 -0.3135
H 1.1928 0.5021 1.1848

Structure: COP(OC)OCc1ccc([N+](=O)[O-])cc1

23
C7H11O4P
H 1.1235 3.5676 -1.9761
H -0.9042 -1.2746 -1.4888
C -0.4521 -0.4692 -0.9144
H 0.2800 1.6290 3.0673
C 0.7561 1.0181 2.3068
C 0.6560 1.9713 -3.4649
O 0.3882 1.7731 -1.2571
H -0.4343 -3.2621 3.0848
O 0.6790 -0.9973 -0.1961
H -1.1837 -0.0804 -0.2072
H 0.9151 1.6085 1.4055
H -1.9638 -3.6147 2.2565
C 0.1493 0.6633 -3.1768
C 0.0057 0.5957 -1.8298
C -1.2557 -2.8318 2.5085
C 0.7833 2.5916 -2.2678
H 1.7191 0.6639 2.6798
H -0.0743 -0.1239 -3.8747
P 0.5722 -1.3943 1.3572
H 0.8929 2.3883 -4.4270
O -0.7834 -2.2809 1.2818
O -0.1191 -0.0760 2.0297
H -1.7496 -2.0651 3.1028

Structure: COP(OC)OCc1ccco1

17
C4H8O4S
H 2.0225 1.5380 -0.0295
O -1.1402 -1.4046 -1.0871
H 1.4045 -0.8057 -0.7669
H -1.6982 -0.6851 -0.7585
S -0.5612 -2.2035 0.1449
O 0.2078 -1.0809 0.9186
C 1.3297 -0.4432 0.2565
H -2.0183 2.2545 -0.6634
C -0.0553 1.4984 -0.5175
H 0.9539 1.3444 1.3578
C 1.1060 1.0556 0.3177
C -1.2091 1.9420 -0.0184
O -1.6087 -2.5911 1.0075
H 2.2202 -0.7395 0.8039
O 0.3429 -3.1286 -0.4219
H 0.0667 1.4282 -1.5933
H -1.3632 2.0211 1.0496

Structure: C=CCCOS(=O)(=O)O

14
C3H6O4S
C -1.7908 0.1989 0.7880
H -1.0566 1.7314 -0.4523
O 1.2137 -1.6114 0.6249
O 1.6206 0.7330 1.1084
O 1.0603 0.0159 -1.1768
H -0.5526 -1.2753 -0.9770
H -2.3345 0.8607 1.4466
H -0.6387 -0.0161 -2.2326
H 0.7276 0.6538 1.4741
C -0.3720 -0.2270 -1.2010
H -1.8303 -0.8622 0.9961
O 3.2096 -0.4148 -0.2438
C -1.1042 0.6674 -0.2548
S 1.8480 -0.4541 0.1001

Structure: C=CCOS(=O)(=O)O

16
C3H6O6S
H 0.0898 -1.1068 -3.5941
O 0.9929 1.9047 1.4007
C -0.0622 -0.4260 -0.4695
O 0.4001 1.2371 3.7084
H 1.8285 -0.1206 0.4522
H -1.4048 -1.1721 -2.6170
O -1.1147 0.1601 -0.3540
O 0.3901 -0.3885 1.9253
H -0.5977 0.3858 -2.8905
S 0.2143 1.1486 2.3176
C 0.9230 -0.6926 0.6468
H 1.1624 -1.7519 0.6675
O 0.3930 -0.9158 -1.6098
H -1.4697 1.0594 1.1256
O -1.2989 1.3596 2.0463
C -0.4463 -0.6809 -2.7556

Structure: COC(=O)COS(=O)(=O)O

15
C2H6O5S2
O -0.8415 -0.0655 1.9494
H 0.7202 -2.7458 -0.8935
C 0.9616 -1.6889 -0.8227
H -0.7421 1.5427 -1.1360
H 0.9033 1.0822 -1.6904
O -1.5535 -1.0933 -0.2952
O 0.4332 1.8592 2.5479
H 1.7733 -1.4427 -1.5051
H -1.2565 -0.5287 1.1541
O -1.4580 2.0782 0.9653
C 0.1031 0.8732 -0.9827
H 1.2100 -1.4148 0.1993
S -0.5072 -0.8045 -1.3319
O 0.6371 1.0071 0.3155
S -0.3830 1.3416 1.5261

Structure: C[S@@](=O)COS(=O)(=O)O